Bond lengths and angles, calculated (gas phase, atoms numbered as in the SMILES, hydrogens last)

**CO[C@H]1CO[C@@]23CC[C@H](NO)N[C@H]2CCN[C@@]13N**

| bond | length (Å) |
| --- | --- |
| C1-O2 | 1.415 |
| O2-C3 | 1.408 |
| C3-C4 | 1.532 |
| C4-O5 | 1.424 |
| O5-C6 | 1.430 |
| C6-C7 | 1.530 |
| C7-C8 | 1.526 |
| C8-C9 | 1.527 |
| C9-N10 | 1.459 |
| N10-O11 | 1.443 |
| C9-N12 | 1.460 |
| N12-C13 | 1.463 |
| C13-C14 | 1.515 |
| C14-C15 | 1.522 |
| C15-N16 | 1.457 |
| N16-C17 | 1.458 |
| C17-N18 | 1.454 |
| C17-C3 | 1.556 |
| C13-C6 | 1.528 |
| C17-C6 | 1.551 |

| angle | value (degrees) |
| --- | --- |
| C1-O2-C3 | 113.0 |
| O2-C3-C4 | 107.8 |
| O2-C3-C17 | 115.8 |
| C4-C3-C17 | 103.7 |
| C3-C4-O5 | 107.2 |
| C4-O5-C6 | 106.9 |
| O5-C6-C7 | 110.3 |
| O5-C6-C13 | 107.5 |
| O5-C6-C17 | 102.4 |
| C7-C6-C13 | 108.4 |
| C7-C6-C17 | 113.8 |
| C13-C6-C17 | 114.0 |
| C6-C7-C8 | 109.8 |
| C7-C8-C9 | 112.4 |

**COC(CC(F)(F)F)(OC)C(F)F**

| bond | length (Å) |
| --- | --- |
| C1-O2 | 1.422 |
| O2-C3 | 1.394 |
| C3-C4 | 1.535 |
| C4-C5 | 1.507 |
| C5-F6 | 1.340 |
| C5-F7 | 1.339 |
| C5-F8 | 1.337 |
| C3-O9 | 1.398 |
| O9-C10 | 1.428 |
| C3-C11 | 1.538 |
| C11-F12 | 1.354 |
| C11-F13 | 1.353 |

| angle | value (degrees) |
| --- | --- |
| C1-O2-C3 | 115.7 |
| O2-C3-C4 | 114.6 |
| O2-C3-O9 | 113.3 |
| O2-C3-C11 | 103.2 |
| C4-C3-O9 | 101.9 |
| C4-C3-C11 | 111.3 |
| O9-C3-C11 | 112.9 |
| C3-C4-C5 | 118.0 |
| C4-C5-F6 | 112.8 |
| C4-C5-F7 | 109.6 |
| C4-C5-F8 | 113.3 |
| F6-C5-F7 | 106.9 |
| F6-C5-F8 | 107.0 |
| F7-C5-F8 | 107.0 |

**OCCCSCS**

| bond | length (Å) |
| --- | --- |
| O1-C2 | 1.422 |
| C2-C3 | 1.514 |
| C3-C4 | 1.520 |
| C4-S5 | 1.803 |
| S5-C6 | 1.799 |
| C6-S7 | 1.812 |

| angle | value (degrees) |
| --- | --- |
| O1-C2-C3 | 107.8 |
| C2-C3-C4 | 111.5 |
| C3-C4-S5 | 114.5 |
| C4-S5-C6 | 101.4 |
| S5-C6-S7 | 116.2 |

**CN1[C@H](CCc2ccccc2)C[C@H]2CNCO[C@H]21**

| bond | length (Å) |
| --- | --- |
| C1-N2 | 1.450 |
| N2-C3 | 1.470 |
| C3-C4 | 1.529 |
| C4-C5 | 1.532 |
| C5-C6 | 1.505 |
| C6:C7 | 1.393 |
| C7:C8 | 1.392 |
| C8:C9 | 1.390 |
| C9:C10 | 1.392 |
| C10:C11 | 1.389 |
| C3-C12 | 1.544 |
| C12-C13 | 1.535 |
| C13-C14 | 1.522 |
| C14-N15 | 1.457 |
| N15-C16 | 1.446 |
| C16-O17 | 1.403 |
| O17-C18 | 1.438 |
| C18-N2 | 1.425 |
| C11:C6 | 1.397 |
| C18-C13 | 1.525 |

| angle | value (degrees) |
| --- | --- |
| C1-N2-C3 | 114.5 |
| C1-N2-C18 | 115.3 |
| C3-N2-C18 | 106.6 |
| N2-C3-C4 | 112.1 |
| N2-C3-C12 | 103.9 |
| C4-C3-C12 | 116.5 |
| C3-C4-C5 | 116.1 |
| C4-C5-C6 | 114.9 |
| C5-C6-C7 | 121.1 |
| C5-C6-C11 | 120.5 |
| C7-C6-C11 | 118.4 |
| C6-C7-C8 | 120.9 |
| C7-C8-C9 | 120.1 |
| C8-C9-C10 | 119.5 |

**CN1[C@H](CCc2ccccc2)C[C@H]2CNCO[C@@H]21**

| bond | length (Å) |
| --- | --- |
| C1-N2 | 1.448 |
| N2-C3 | 1.477 |
| C3-C4 | 1.523 |
| C4-C5 | 1.529 |
| C5-C6 | 1.503 |
| C6:C7 | 1.395 |
| C7:C8 | 1.391 |
| C8:C9 | 1.391 |
| C9:C10 | 1.390 |
| C10:C11 | 1.391 |
| C3-C12 | 1.556 |
| C12-C13 | 1.522 |
| C13-C14 | 1.518 |
| C14-N15 | 1.468 |
| N15-C16 | 1.437 |
| C16-O17 | 1.434 |
| O17-C18 | 1.404 |
| C18-N2 | 1.433 |
| C11:C6 | 1.395 |
| C18-C13 | 1.513 |

| angle | value (degrees) |
| --- | --- |
| C1-N2-C3 | 113.6 |
| C1-N2-C18 | 113.8 |
| C3-N2-C18 | 104.8 |
| N2-C3-C4 | 111.5 |
| N2-C3-C12 | 105.4 |
| C4-C3-C12 | 114.3 |
| C3-C4-C5 | 114.0 |
| C4-C5-C6 | 111.2 |
| C5-C6-C7 | 120.7 |
| C5-C6-C11 | 120.8 |
| C7-C6-C11 | 118.4 |
| C6-C7-C8 | 120.9 |
| C7-C8-C9 | 120.1 |
| C8-C9-C10 | 119.5 |

**CN1[C@H](CCc2ccccc2)C[C@@H]2CNCO[C@@H]21**

| bond | length (Å) |
| --- | --- |
| C1-N2 | 1.450 |
| N2-C3 | 1.465 |
| C3-C4 | 1.519 |
| C4-C5 | 1.532 |
| C5-C6 | 1.506 |
| C6:C7 | 1.396 |
| C7:C8 | 1.389 |
| C8:C9 | 1.392 |
| C9:C10 | 1.389 |
| C10:C11 | 1.392 |
| C3-C12 | 1.544 |
| C12-C13 | 1.534 |
| C13-C14 | 1.530 |
| C14-N15 | 1.458 |
| N15-C16 | 1.432 |
| C16-O17 | 1.429 |
| O17-C18 | 1.403 |
| C18-N2 | 1.454 |
| C11:C6 | 1.393 |
| C18-C13 | 1.531 |

| angle | value (degrees) |
| --- | --- |
| C1-N2-C3 | 113.4 |
| C1-N2-C18 | 112.1 |
| C3-N2-C18 | 104.3 |
| N2-C3-C4 | 112.3 |
| N2-C3-C12 | 104.4 |
| C4-C3-C12 | 113.9 |
| C3-C4-C5 | 112.9 |
| C4-C5-C6 | 112.7 |
| C5-C6-C7 | 120.4 |
| C5-C6-C11 | 121.1 |
| C7-C6-C11 | 118.4 |
| C6-C7-C8 | 120.9 |
| C7-C8-C9 | 120.1 |
| C8-C9-C10 | 119.5 |